Isomers (computed, gas phase, 298.15 K)

C7H15NOSSi (±2 kJ/mol)

isomer: enthalpy above the lowest of these (kJ/mol)
CC(=O)NCC(=S)[Si](C)(C)C: 0.0
CSC[C@@](O)(C#N)[Si](C)(C)C: 38.5
CSCC(=O)/N=C/[Si](C)(C)C: 61.0
C[S@@](=O)/N=C/C=C/[Si](C)(C)C: 134.3

C8H13NO3 (±0.9 kJ/mol)

C=C[C@@H](N/C=C/CO)OC(C)=O: 0.0
C=C[C@@H](N/C=C\CO)OC(C)=O: 4.5

C14H16NP (±1.1 kJ/mol)

CP(C)/C(=C/c1ccc(C#N)cc1)C1CC1: 0.0
CP(C)/C(=C\c1ccc(C#N)cc1)C1CC1: 4.6

C12H17N3O3 (±1.2 kJ/mol)

CN[C@@H]1C[C@H](C(=O)O)c2ncncc2[C@@H]1CCO: 0.0
CN[C@@H]1C[C@@H](C(=O)O)c2ncncc2[C@H]1CCO: 4.9
CN[C@@H]1C[C@@H](C(=O)O)c2ncncc2[C@@H]1CCO: 5.8
CN[C@@H]1C[C@H](C(=O)O)c2ncncc2[C@H]1CCO: 6.1